Reaction energies (calculated, isolated molecules, 298.15 K, from a machine-learned potential, ±0.03 eV)

| reaction | type | reaction enthalpy (eV) |
| --- | --- | --- |
| CC(=O)NCN(C)C(=O)CC(N)=O + ClCl = CC(=O)NC(Cl)N(C)C(=O)CC(N)=O + Cl | chlorination of a saturated carbon | -1.218 |
| CC(=O)NCN(C)C(=O)CC(N)=O + O = CNCNC(C)=O + NC(=O)CC(=O)O | hydrolysis of the C(=O)-N bond | 0.389 |
| CC(=O)NCN(C)C(=O)CC(N)=O + O = CC(=O)O + CN(CN)C(=O)CC(N)=O | hydrolysis of the C(=O)-N bond | 0.277 |
| CC(=O)NCN(C)C(=O)CC(N)=O + ClCl = CN(CNC(=O)CCl)C(=O)CC(N)=O + Cl | chlorination of a saturated carbon | -1.125 |
| CC(=O)NCN(C)C(=O)CCO + ClCl = CC(=O)NC(Cl)N(C)C(=O)CCO + Cl | chlorination of a saturated carbon | -1.212 |
| CC(=O)NCN(C)C(=O)CCO = C=CC(=O)N(C)CNC(C)=O + O | loss of water | 0.518 |
| CC(=O)NCN(C)C(=O)CCO + C = CC(=O)NCN(C)C=O + CCCO | exchange of groups with methane | 0.441 |
| CC(=O)NCN(C)C(=O)CCO + C = CCC(=O)N(C)CNC(C)=O + CO | exchange of groups with methane | 0.368 |
| CC(=O)NCN(C)C(=O)CCl + ClCl = CC(=O)NC(Cl)N(C)C(=O)CCl + Cl | chlorination of a saturated carbon | -1.202 |
| CC(=O)NCN(C)C(=O)CCl + O = CC(=O)NCN(C)C(=O)CO + Cl | exchange of chlorine for hydroxyl | 0.033 |
| CC(=O)NCN(C)C(=O)CCl + O = CC(=O)O + CN(CN)C(=O)CCl | hydrolysis of the C(=O)-N bond | 0.287 |
| CC(=O)NCN(C)C(=O)CCl + O = CNCNC(C)=O + O=C(O)CCl | hydrolysis of the C(=O)-N bond | 0.416 |
| CC(=O)NCN(C)C(=O)CF + ClCl = CN(CNC(=O)CCl)C(=O)CF + Cl | chlorination of a saturated carbon | -1.107 |
| CC(=O)NCN(C)C(=O)CF + O = CNCNC(C)=O + O=C(O)CF | hydrolysis of the C(=O)-N bond | 0.384 |
| CC(=O)NCN(C)C(=O)CF + ClCl = CC(=O)NC(Cl)N(C)C(=O)CF + Cl | chlorination of a saturated carbon | -1.178 |
| CC(=O)NCN(C)C(=O)CF + O = CC(=O)O + CN(CN)C(=O)CF | hydrolysis of the C(=O)-N bond | 0.272 |